**Computed enthalpies of homolysis (gas phase, 298.15 K, machine-learned potential, ±0.5 kcal/mol)**

O=Cc1cc(Br)no1

bond: radicals formed; enthalpy of homolysis (kcal/mol)
- C-Br: O=Cc1c[c]no1 + [Br]; 83.2
- C-H: O=[C]c1cc(Br)no1 + [H]; 92.6
- C-C: [CH]=O + Brc1c[c]on1; 101.5
- C-H: O=Cc1[c]c(Br)no1 + [H]; 123.7

O=Cc1cc(Cl)on1

- C-H: O=[C]c1cc(Cl)on1 + [H]; 93.2
- C-Cl: O=Cc1c[c]on1 + [Cl]; 99.7
- C-C: [CH]=O + Clc1c[c]no1; 100.3
- C-H: O=Cc1[c]c(Cl)on1 + [H]; 124.0